**Conformers of CC(=O)O[C@H]1C[C@@H]1c1ccc(C(F)(F)F)cc1, computed (isolated molecules, atoms numbered as in the SMILES, hydrogens last, ±0.4 kJ/mol)**

conformer	shape	energy above the lowest (kJ/mol)
1	C1-C2-O4-C5 179°; C2-O4-C5-C6 -156°; C6-C7-C8-C9 -128°; C10-C11-C12-F13 31°	0.0
2	C1-C2-O4-C5 -179°; C2-O4-C5-C6 -154°; C6-C7-C8-C9 47°; C10-C11-C12-F13 76°	0.1
3	C1-C2-O4-C5 -179°; C2-O4-C5-C6 94°; C6-C7-C8-C9 -31°; C10-C11-C12-F13 34°	3.2
4	C1-C2-O4-C5 -179°; C2-O4-C5-C6 93°; C6-C7-C8-C9 -126°; C10-C11-C12-F13 30°	7.0
5	C1-C2-O4-C5 179°; C2-O4-C5-C6 -38°; C6-C7-C8-C9 -125°; C10-C11-C12-F13 -89°	18.8